# Computed isomers of C8H14O (gas phase, 298.15 K, ±0.19 kcal/mol)

isomer: enthalpy above the lowest of these (kcal/mol)
CC[C@H]1CC[C@@H](C)C1=O: 0.9
CC[C@H]1CC[C@H](C)C1=O: 0.0